# Bonds broken and formed (computed, gas phase, 298.15 K, bond dissociation enthalpies in kcal/mol, ±0.5 kcal/mol)

CC(C)(C)CCCl + hydrogen, [H][H] -> methane, C + CC(C)CCCl: ΔH -11.1 kcal/mol
  broken: C-C in CC(C)(C)CCCl 86.4, H-H in hydrogen, [H][H] 104.1
  formed: C-H in methane, C 104.7, C-H in CC(C)CCCl 96.9

CC(C)(C)CCN + hydrogen sulfide, S -> CC(C)(C)CCS + ammonia, N: ΔH -6.0 kcal/mol
  broken: C-N in CC(C)(C)CCN 84.4, S-H in hydrogen sulfide, S 90.9
  formed: C-S in CC(C)(C)CCS 74.1, N-H in ammonia, N 107.2

CC(C)CCC(N)=O + water, O -> NC(=O)CCO + propane, CCC: ΔH 10.7 kcal/mol
  broken: C-C in CC(C)CCC(N)=O 87.6, O-H in water, O 118.6
  formed: C-O in NC(=O)CCO 97.1, C-H in propane, CCC 98.4

CC(C)CCC=O + chloromethane, CCl -> CC(C)CC(C)C=O + hydrogen chloride, Cl: ΔH -8.5 kcal/mol
  broken: C-H in CC(C)CCC=O 89.8, C-Cl in chloromethane, CCl 83.6
  formed: C-C in CC(C)CC(C)C=O 78.9, H-Cl in hydrogen chloride, Cl 103.0

CC(C)CCCO + hydrogen, [H][H] -> water, O + CCCC(C)C: ΔH -21.9 kcal/mol
  broken: O-C in CC(C)CCCO 93.9, H-H in hydrogen, [H][H] 104.1
  formed: O-H in water, O 118.6, C-H in CCCC(C)C 101.3

CC(C)CCF + hydrogen peroxide, OO -> OCF + CC(C)CO: ΔH -56.2 kcal/mol
  broken: C-C in CC(C)CCF 91.2, O-O in hydrogen peroxide, OO 50.1
  formed: C-O in OCF 103.1, C-O in CC(C)CO 94.4

CC(C)CC[N+](=O)[O-] + bromine, BrBr -> CC(Br)CC[N+](=O)[O-] + bromomethane, CBr: ΔH -6.9 kcal/mol
  broken: C-C in CC(C)CC[N+](=O)[O-] 88.7, Br-Br in bromine, BrBr 46.0
  formed: C-Br in CC(Br)CC[N+](=O)[O-] 71.4, C-Br in bromomethane, CBr 70.2

CC(C)CCc1ccc(C#N)cc1 + hydrogen chloride, Cl -> CC(C)CCCl + benzonitrile, N#Cc1ccccc1: ΔH 8.5 kcal/mol
  broken: C-C in CC(C)CCc1ccc(C#N)cc1 103.9, Cl-H in hydrogen chloride, Cl 103.0
  formed: C-Cl in CC(C)CCCl 85.2, C-H in benzonitrile, N#Cc1ccccc1 113.2

CCB(O)O + hydrogen chloride, Cl -> chloromethane, CCl + CB(O)O: ΔH 4.9 kcal/mol
  broken: C-C in CCB(O)O 84.3, Cl-H in hydrogen chloride, Cl 103.0
  formed: C-Cl in chloromethane, CCl 83.6, C-H in CB(O)O 98.8